# Calculated bonds broken and formed (gas phase, 298.15 K, bond dissociation enthalpies in kcal/mol, machine-learned potential, ±0.5 kcal/mol)

NC(=O)c1nc[nH]n1 + CCl -> C + NC(=O)c1n[nH]c(Cl)n1; broken H-C in NC(=O)c1nc[nH]n1 118.7, C-Cl in CCl 83.6; formed H-C in C 104.7, C-Cl in NC(=O)c1n[nH]c(Cl)n1 99.3; ΔH 202.3 - 204.0 = -1.7 kcal/mol

CP(C)C(O)CO + S -> CP(C)C(O)S + CO; broken C-C in CP(C)C(O)CO 80.9, S-H in S 90.9; formed C-S in CP(C)C(O)S 69.1, C-H in CO 96.0; ΔH 171.8 - 165.1 = 6.7 kcal/mol